Computed effects of one substituent (isolated molecules, 298.15 K, ±2 kJ/mol)

**Bond dissociation enthalpy**

substituent: molecule; product; bond dissociation enthalpy (kJ/mol)
- aminomethyl: [N-]=[N+]=NC(=O)CC(O)CCN; [N-]=[N+]=NC(=O)C[CH]CCN + [OH]; 407
- carboxy: [N-]=[N+]=NC(=O)CC(O)CC(=O)O; [N-]=[N+]=NC(=O)C[CH]CC(=O)O + [OH]; 410
- acetyl: CC(=O)CC(O)CC(=O)N=[N+]=[N-]; CC(=O)C[CH]CC(=O)N=[N+]=[N-] + [OH]; 409
- formyl: [N-]=[N+]=NC(=O)CC(O)CC=O; [N-]=[N+]=NC(=O)C[CH]CC=O + [OH]; 408
- H: CC(O)CC(=O)N=[N+]=[N-]; C[CH]CC(=O)N=[N+]=[N-] + [OH]; 409

- methyl: CC(=O)CC=O; CC(=O)[CH]C=O + [H]; 374
- 4-fluorophenyl: O=CCC(=O)c1ccc(F)cc1; O=C[CH]C(=O)c1ccc(F)cc1 + [H]; 377
- ethyl: CCC(=O)CC=O; CCC(=O)[CH]C=O + [H]; 375
- 4-chlorophenyl: O=CCC(=O)c1ccc(Cl)cc1; O=C[CH]C(=O)c1ccc(Cl)cc1 + [H]; 377
- methoxy: COC(=O)CC=O; COC(=O)[CH]C=O + [H]; 379

**Deprotonation enthalpy**

substituent: molecule; product; deprotonation enthalpy (kJ/mol)
- dimethylamino: CCNC(=O)OCN(C)C; CC[N-]C(=O)OCN(C)C; 1503
- mercapto: CCNC(=O)OCS; CC[N-]C(=O)OCS; 1484
- isopropyl: CCNC(=O)OCC(C)C; CC[N-]C(=O)OCC(C)C; 1508
- methoxycarbonyl: CCNC(=O)OCC(=O)OC; CC[N-]C(=O)OCC(=O)OC; 1491
- ethynyl: C#CCOC(=O)NCC; C#CCOC(=O)[N-]CC; 1494